Vibrations (calculated, gas phase, harmonic)

**O=C(O)C/C=C/C=C/[N+](=O)[O-], C6H7NO4**

Frequencies (harmonic, cm-1): 30, 35, 58, 87, 110, 177, 229, 257, 319, 344, 444, 495, 522, 608, 636, 661, 710, 753, 816, 866, 900, 957, 970, 988, 1022, 1110, 1153, 1179, 1210, 1244, 1294, 1306, 1334, 1348, 1388, 1423, 1457, 1583, 1671, 1712, 1822, 3037, 3108, 3156, 3177, 3193, 3251, 3769
Zero-point energy: 346 kJ/mol
Entropy at 298.15 K (vibrations below 60 cm^-1 counted as 60): 443.9 J/(mol K)
Rotational constants (GHz): 4.513, 0.299, 0.288

**O=C(O)C/C=C/C=C\[N+](=O)[O-], C6H7NO4**

Frequencies (harmonic, cm-1): 28, 32, 40, 88, 123, 160, 232, 298, 319, 411, 429, 512, 521, 630, 643, 661, 696, 796, 818, 847, 895, 939, 965, 977, 1022, 1104, 1133, 1163, 1212, 1257, 1289, 1319, 1334, 1378, 1405, 1429, 1455, 1579, 1662, 1702, 1820, 3035, 3110, 3160, 3169, 3232, 3259, 3770
Zero-point energy: 347 kJ/mol
Entropy at 298.15 K (vibrations below 60 cm^-1 counted as 60): 441.0 J/(mol K)
Rotational constants (GHz): 3.738, 0.346, 0.327

**O=C(O)C/C=C\C=C\[N+](=O)[O-], C6H7NO4**

Frequencies (harmonic, cm-1): 17, 36, 50, 82, 138, 168, 208, 234, 358, 412, 472, 488, 523, 616, 646, 671, 700, 754, 775, 866, 908, 951, 983, 992, 1018, 1029, 1151, 1169, 1224, 1244, 1281, 1298, 1322, 1386, 1405, 1449, 1457, 1582, 1659, 1704, 1823, 3038, 3116, 3171, 3195, 3205, 3251, 3770
Zero-point energy: 347 kJ/mol
Entropy at 298.15 K (vibrations below 60 cm^-1 counted as 60): 442.6 J/(mol K)
Rotational constants (GHz): 3.093, 0.356, 0.326

**C=CCC(=N)O, C4H7NO**

Frequencies (harmonic, cm-1): 65, 85, 242, 386, 448, 514, 544, 622, 678, 870, 893, 930, 952, 980, 1024, 1107, 1138, 1249, 1255, 1313, 1330, 1447, 1463, 1479, 1698, 1732, 3052, 3096, 3146, 3160, 3242, 3518, 3771
Zero-point energy: 284 kJ/mol
Entropy at 298.15 K (vibrations below 60 cm^-1 counted as 60): 336.8 J/(mol K)
Rotational constants (GHz): 8.704, 2.129, 1.833

**N/N=C/c1ccc(Cl)cc1, C7H7ClN2**

Frequencies (harmonic, cm-1): 62, 124, 126, 201, 288, 313, 362, 391, 416, 439, 514, 520, 641, 715, 723, 741, 836, 849, 882, 935, 968, 992, 1033, 1112, 1119, 1133, 1191, 1250, 1262, 1310, 1331, 1423, 1439, 1532, 1613, 1645, 1657, 1680, 3044, 3178, 3204, 3214, 3217, 3469, 3634
Zero-point energy: 339 kJ/mol
Entropy at 298.15 K (vibrations below 60 cm^-1 counted as 60): 394.2 J/(mol K)
Rotational constants (GHz): 4.952, 0.465, 0.425

**CC(=O)C/C(=N/O)[N+](=O)[O-], C4H6N2O4**

Frequencies (harmonic, cm-1): 43, 60, 84, 115, 127, 292, 319, 331, 366, 429, 446, 468, 562, 590, 719, 771, 788, 832, 856, 880, 989, 1032, 1104, 1187, 1206, 1251, 1352, 1363, 1403, 1445, 1474, 1486, 1498, 1615, 1643, 1786, 3045, 3070, 3116, 3123, 3169, 3457
Zero-point energy: 298 kJ/mol
Entropy at 298.15 K (vibrations below 60 cm^-1 counted as 60): 416.6 J/(mol K)
Rotational constants (GHz): 2.364, 0.948, 0.794